**Bond dissociation enthalpy by substituent, calculated (isolated molecules, 298.15 K, from a machine-learned potential, ±2 kJ/mol)**

substituent	molecule	product	bond dissociation enthalpy (kJ/mol)
methylsulfonyl	CS(=O)(=O)c1cncc(S)c1	CS(=O)(=O)c1cn[c]c(S)c1 + [H]	449.7
phenyl	Sc1cncc(-c2ccccc2)c1	Sc1[c]ncc(-c2ccccc2)c1 + [H]	449.2
chloro	Sc1cncc(Cl)c1	Sc1[c]ncc(Cl)c1 + [H]	451.5
trifluoromethyl	FC(F)(F)c1cncc(S)c1	FC(F)(F)c1cn[c]c(S)c1 + [H]	449.3
hydroxymethyl	OCc1cncc(S)c1	OCc1cn[c]c(S)c1 + [H]	448.4
aminomethyl	NCc1cncc(S)c1	NCc1cn[c]c(S)c1 + [H]	448.3
bromo	Sc1cncc(Br)c1	Sc1[c]ncc(Br)c1 + [H]	451.1
nitro	O=[N+]([O-])c1cncc(S)c1	O=[N+]([O-])c1cn[c]c(S)c1 + [H]	451.6
acetoxy	CC(=O)Oc1cncc(S)c1	CC(=O)Oc1cn[c]c(S)c1 + [H]	451.5
carboxy	O=C(O)c1cncc(S)c1	O=C(O)c1cn[c]c(S)c1 + [H]	448.8
cyano	N#Cc1cncc(S)c1	N#Cc1cn[c]c(S)c1 + [H]	450.5
isopropyl	CC(C)c1cncc(S)c1	CC(C)c1cn[c]c(S)c1 + [H]	448.3